Calculated geometry and vibrations (gas phase, Å, at the energy minimum)

C#C[C@@H](C=C)OC/C=C/C=C, C10H12O

Harmonic vibrations (cm^-1): 31, 53, 90, 105, 128, 167, 176, 217, 250, 265, 302, 376, 451, 469, 550, 568, 637, 641, 649, 678, 697, 824, 913, 920, 923, 954, 972, 983, 994, 1012, 1027, 1039, 1062, 1134, 1168, 1194, 1276, 1301, 1313, 1318, 1325, 1337, 1369, 1409, 1446, 1457, 1499, 1652, 1695, 1711, 2168, 2991, 3008, 3073, 3143, 3146, 3152, 3159, 3161, 3180, 3244, 3260, 3461
Zero-point energy: 118.5 kcal/mol
Entropy at 298.15 K (vibrations below 60 cm^-1 counted as 60): 457.7 J/(mol K)
Rotational constants (GHz): 1.647, 0.607, 0.510

23
C#C[C@@H](C=C)OC/C=C/C=C
H -0.24 2.45 -0.03
C -0.72 0.95 1.43
C 0.33 1.52 -2.36
C 0.45 0.43 -1.37
C -1.72 -1.09 2.37
H -1.04 -3.04 1.95
C -0.74 -0.38 1.55
H -2.49 -2.92 3.09
H 0.95 2.27 1.25
C -1.75 -2.42 2.47
H -2.44 -0.49 2.90
H -0.57 0.10 -1.13
C 0.27 1.71 0.60
H -0.00 -0.97 1.03
C 2.26 -1.29 -1.37
H 2.65 -0.91 -0.43
H 0.82 -1.10 -2.89
C 1.20 -0.73 -1.95
H 2.76 -2.13 -1.83
O 1.09 0.88 -0.19
H -1.45 1.56 1.95
C 0.23 2.41 -3.17
H 0.14 3.19 -3.88

C#C[C@@H](C=C)OC/C=C\C=C, C10H12O

Harmonic vibrations (cm^-1): 23, 44, 80, 112, 128, 140, 188, 217, 266, 284, 372, 376, 401, 503, 552, 597, 612, 642, 656, 673, 696, 814, 896, 916, 931, 955, 964, 990, 997, 1014, 1017, 1031, 1056, 1114, 1136, 1192, 1268, 1297, 1317, 1328, 1353, 1372, 1381, 1409, 1451, 1478, 1511, 1640, 1697, 1699, 2168, 2989, 3054, 3109, 3143, 3147, 3155, 3170, 3180, 3180, 3244, 3249, 3460
Zero-point energy: 118.7 kcal/mol
Entropy at 298.15 K (vibrations below 60 cm^-1 counted as 60): 456.3 J/(mol K)
Rotational constants (GHz): 1.672, 0.651, 0.555

23
C#C[C@@H](C=C)OC/C=C\C=C
C -0.18 -0.10 1.33
H -0.06 -1.61 -0.78
H -3.61 -0.52 -0.08
C -1.53 -0.26 0.79
C -2.64 -0.40 0.32
C -1.22 0.44 3.56
H 2.41 0.94 -2.09
H 0.30 0.73 0.79
C 1.59 0.30 -1.76
H -1.12 0.68 4.61
H -0.81 1.60 -3.85
C 0.15 1.44 -3.38
C 0.31 0.53 -2.41
H 0.85 0.26 3.22
H 1.30 -2.57 -0.20
H -0.55 -0.04 -2.07
C -0.15 0.22 2.80
H 0.99 2.03 -3.73
H -2.22 0.40 3.15
C 1.85 -0.60 -0.80
C 0.87 -1.57 -0.21
O 0.60 -1.28 1.16
H 2.85 -0.64 -0.38

C#C[C@@H](C=C)OC/C=C/CN, C9H13NO

Harmonic vibrations (cm^-1): 24, 37, 67, 98, 116, 136, 156, 224, 228, 259, 311, 339, 391, 420, 471, 551, 572, 598, 644, 671, 674, 792, 850, 896, 934, 954, 969, 994, 1004, 1012, 1022, 1041, 1101, 1132, 1136, 1161, 1185, 1264, 1299, 1317, 1323, 1341, 1354, 1377, 1399, 1427, 1451, 1502, 1511, 1658, 1698, 1723, 2169, 2992, 2994, 3032, 3059, 3103, 3141, 3148, 3154, 3179, 3249, 3460, 3505, 3594
Zero-point energy: 126.7 kcal/mol
Entropy at 298.15 K (vibrations below 60 cm^-1 counted as 60): 470.0 J/(mol K)
Rotational constants (GHz): 2.043, 0.463, 0.441

24
C#C[C@@H](C=C)OC/C=C/CN
H -1.83 0.16 -0.42
H 0.10 -2.25 -0.27
C -1.15 2.94 0.61
C -0.71 1.91 1.05
C -0.31 -1.32 -0.65
H 1.78 -1.83 -4.45
O -1.13 -0.42 1.45
N 0.99 -1.51 -3.90
C 1.38 -1.34 -2.50
H 1.71 -2.26 -2.01
C 0.21 1.78 3.77
H -2.27 -1.45 0.18
C 0.23 -0.76 -1.73
H -0.18 0.17 -2.12
C -0.18 0.64 1.56
H 0.27 -2.21 -3.98
H 2.21 -0.64 -2.48
H 0.53 -0.27 3.41
C -1.46 -0.73 0.10
H -1.54 3.85 0.23
H 0.70 0.39 0.97
H 0.53 1.73 4.80
H -0.11 2.73 3.38
C 0.22 0.69 3.01

C#C[C@@H](C=C)OC/C=C\CN, C9H13NO

Harmonic vibrations (cm^-1): 31, 55, 71, 81, 128, 141, 189, 231, 248, 278, 306, 342, 393, 429, 529, 551, 598, 612, 645, 671, 673, 746, 860, 893, 910, 955, 964, 993, 1004, 1013, 1018, 1026, 1080, 1120, 1137, 1147, 1190, 1263, 1294, 1317, 1326, 1347, 1373, 1382, 1408, 1452, 1453, 1498, 1518, 1663, 1698, 1713, 2167, 2990, 3027, 3059, 3070, 3110, 3144, 3155, 3166, 3181, 3249, 3458, 3497, 3585
Zero-point energy: 127.0 kcal/mol
Entropy at 298.15 K (vibrations below 60 cm^-1 counted as 60): 464.5 J/(mol K)
Rotational constants (GHz): 1.648, 0.701, 0.568

24
C#C[C@@H](C=C)OC/C=C\CN
H 2.17 -0.99 -0.34
H 1.49 0.88 -0.58
C 0.71 1.10 -1.31
N 1.09 -2.81 0.04
H -0.49 0.05 -2.80
H 2.51 -2.35 -1.40
C -2.21 1.73 0.81
H -1.39 0.03 -0.15
C 0.66 0.21 2.26
H 0.47 -2.33 0.67
C 1.71 -1.84 -0.86
C 0.27 -0.12 -2.05
O -0.39 1.75 -0.66
C 0.69 -1.37 -1.85
H 1.09 1.85 -2.00
H 0.26 -2.16 -2.45
H 1.34 -0.08 3.03
H -1.89 1.61 2.88
H 1.80 -3.26 0.61
H -2.84 2.10 0.01
C -2.51 1.97 2.08
C -0.11 0.55 1.40
H -3.40 2.53 2.34
C -1.03 0.95 0.32